**Enthalpies of homolysis (computed, isolated molecules, 298.15 K, ±0.02 eV)**

**CN(C)NC(=O)O**

bond,radicals formed,enthalpy of homolysis (eV)
C-N,[CH3] + C[N]NC(=O)O,2.833
N-N,C[N]C + [NH]C(=O)O,3.091
C-N,CN(C)[NH] + O=[C]O,3.475
C-O,CN(C)N[C]=O + [OH],4.657
C-H,[CH2]N(C)NC(=O)O + [H],4.155
N-H,CN(C)[N]C(=O)O + [H],3.657
O-H,CN(C)NC([O])=O + [H],4.785

**CNC(=O)O**

bond,radicals formed,enthalpy of homolysis (eV)
C-N,[CH3] + [NH]C(=O)O,4.155
C-N,C[NH] + O=[C]O,4.398
C-O,CN[C]=O + [OH],4.735
C-H,[CH2]NC(=O)O + [H],4.092
N-H,C[N]C(=O)O + [H],4.690
O-H,CNC([O])=O + [H],4.775

**COC(=O)N(C(=O)O)C(C)C**

bond,radicals formed,enthalpy of homolysis (eV)
C-O,[CH3] + CC(C)N(C([O])=O)C(=O)O,3.874
C-O,C[O] + CC(C)N([C]=O)C(=O)O,4.311
C-N,CO[C]=O + CC(C)[N]C(=O)O,4.345
C-N,COC(=O)[N]C(C)C + O=[C]O,4.331
C-O,COC(=O)N([C]=O)C(C)C + [OH],4.685
C-N,COC(=O)[N]C(=O)O + C[CH]C,4.301
C-C,C[CH]N(C(=O)O)C(=O)OC + [CH3],3.812
C-H,[CH2]OC(=O)N(C(=O)O)C(C)C + [H],4.353
O-H,COC(=O)N(C([O])=O)C(C)C + [H],4.826
C-H,COC(=O)N([C](C)C)C(=O)O + [H],4.131
C-H,[CH2]C(C)N(C(=O)O)C(=O)OC + [H],4.434

**COC(=O)N(CC#N)C(=O)O**

bond,radicals formed,enthalpy of homolysis (eV)
C-O,[CH3] + N#CCN(C([O])=O)C(=O)O,4.045
C-O,C[O] + N#CCN([C]=O)C(=O)O,4.460
C-N,CO[C]=O + N#CC[N]C(=O)O,4.520
C-N,COC(=O)[N]C(=O)O + [CH2]C#N,3.903
C-C,[CH2]N(C(=O)O)C(=O)OC + [C]#N,4.874
C-N,COC(=O)[N]CC#N + O=[C]O,4.453
C-O,COC(=O)N([C]=O)CC#N + [OH],4.825
C-H,[CH2]OC(=O)N(CC#N)C(=O)O + [H],4.394
C-H,COC(=O)N([CH]C#N)C(=O)O + [H],3.978
O-H,COC(=O)N(CC#N)C([O])=O + [H],4.955

**COC(=O)N(F)C(=O)O**

bond,radicals formed,enthalpy of homolysis (eV)
C-O,[CH3] + [O]C(=O)N(F)C(=O)O,4.037
C-O,C[O] + O=[C]N(F)C(=O)O,4.318
C-N,CO[C]=O + O=C(O)[N]F,3.659
F-N,COC(=O)[N]C(=O)O + [F],3.054
C-N,COC(=O)[N]F + O=[C]O,3.578
C-O,COC(=O)N(F)[C]=O + [OH],4.674
C-H,[CH2]OC(=O)N(F)C(=O)O + [H],4.393
O-H,COC(=O)N(F)C([O])=O + [H],4.950

**COC(=O)N(OC(C)=O)C(=O)O**

bond,radicals formed,enthalpy of homolysis (eV)
C-O,[CH3] + CC(=O)ON(C([O])=O)C(=O)O,4.041
C-O,C[O] + CC(=O)ON([C]=O)C(=O)O,4.412
C-N,CO[C]=O + CC(=O)O[N]C(=O)O,3.893
N-O,COC(=O)[N]C(=O)O + CC([O])=O,2.760
C-O,COC(=O)N([O])C(=O)O + C[C]=O,3.376
C-C,COC(=O)N(O[C]=O)C(=O)O + [CH3],4.265
C-N,COC(=O)[N]OC(C)=O + O=[C]O,3.830
C-O,COC(=O)N([C]=O)OC(C)=O + [OH],4.778
C-H,[CH2]OC(=O)N(OC(C)=O)C(=O)O + [H],4.384
C-H,[CH2]C(=O)ON(C(=O)O)C(=O)OC + [H],4.301
O-H,COC(=O)N(OC(C)=O)C([O])=O + [H],4.961

**COC(=O)N(OC(F)(F)F)C(=O)O**

bond,radicals formed,enthalpy of homolysis (eV)
C-O,[CH3] + [O]C(=O)N(OC(F)(F)F)C(=O)O,4.026
C-O,C[O] + O=[C]N(OC(F)(F)F)C(=O)O,4.399
C-N,CO[C]=O + O=C(O)[N]OC(F)(F)F,3.708
N-O,COC(=O)[N]C(=O)O + [O]C(F)(F)F,2.957
C-O,COC(=O)N([O])C(=O)O + F[C](F)F,3.359
C-F,COC(=O)N(O[C](F)F)C(=O)O + [F],5.538
C-N,COC(=O)[N]OC(F)(F)F + O=[C]O,3.568
C-O,COC(=O)N([C]=O)OC(F)(F)F + [OH],4.754
C-H,[CH2]OC(=O)N(OC(F)(F)F)C(=O)O + [H],4.395
O-H,COC(=O)N(OC(F)(F)F)C([O])=O + [H],4.934

**COC(=O)N(Oc1ccccc1)C(=O)O**

bond,radicals formed,enthalpy of homolysis (eV)
C-O,[CH3] + [O]C(=O)N(Oc1ccccc1)C(=O)O,3.993
C-O,C[O] + O=[C]N(Oc1ccccc1)C(=O)O,4.415
C-N,CO[C]=O + O=C(O)[N]Oc1ccccc1,3.498
N-O,COC(=O)[N]C(=O)O + [O]c1ccccc1,1.843
C-O,COC(=O)N([O])C(=O)O + [c]1ccccc1,3.487
C-N,COC(=O)[N]Oc1ccccc1 + O=[C]O,3.448
C-O,COC(=O)N([C]=O)Oc1ccccc1 + [OH],4.762
C-H,[CH2]OC(=O)N(Oc1ccccc1)C(=O)O + [H],4.376
C-H,COC(=O)N(Oc1[c]cccc1)C(=O)O + [H],4.923
C-H,COC(=O)N(Oc1c[c]ccc1)C(=O)O + [H],4.901
C-H,COC(=O)N(Oc1cc[c]cc1)C(=O)O + [H],4.937
O-H,COC(=O)N(Oc1ccccc1)C([O])=O + [H],4.916